**Calculated geometry and vibrations (gas phase, Å, at the energy minimum)**

**CC(=O)Nc1c[nH]c(O[C@@H]2CCSCCc3ccccc32)n1, C16H19N3O2S**

41
C16H19N3O2S
C -4.0236 4.2884 0.0609
C -3.2310 3.6213 -1.0351
O -3.4492 3.8276 -2.2158
N -2.2462 2.7807 -0.6147
C -1.3923 2.0826 -1.4632
C -1.3349 2.0428 -2.8226
N -0.2840 1.1646 -3.0876
C 0.2034 0.7605 -1.8989
O 1.2437 -0.0782 -1.8701
C 1.6210 -0.4948 -0.5433
C 3.0309 -1.0420 -0.6646
C 3.5710 -1.5550 0.6636
S 3.5774 -0.3146 1.9903
C 2.1019 -0.7362 2.9504
C 0.7313 -0.4630 2.3212
C 0.2733 -1.5141 1.3420
C -0.5667 -2.5336 1.7977
C -1.0196 -3.5355 0.9502
C -0.6359 -3.5307 -0.3861
C 0.2009 -2.5270 -0.8529
C 0.6588 -1.5199 -0.0032
N -0.4300 1.2811 -0.8806
H -3.8346 5.3592 0.0196
H -5.0813 4.1289 -0.1319
H -3.7765 3.9208 1.0543
H -2.0985 2.6282 0.3666
H -1.9128 2.5274 -3.5821
H 0.0727 0.8980 -3.9854
H 1.6302 0.3875 0.0918
H 3.0349 -1.8574 -1.3925
H 3.6754 -0.2488 -1.0455
H 4.6059 -1.8680 0.5377
H 3.0064 -2.4190 1.0142
H 2.1746 -1.7796 3.2607
H 2.2143 -0.1223 3.8449
H 0.0054 -0.4366 3.1372
H 0.7240 0.5256 1.8615
H -0.8781 -2.5298 2.8349
H -1.6741 -4.3083 1.3279
H -0.9870 -4.3008 -1.0584
H 0.4990 -2.5101 -1.8930

Frequencies (harmonic, cm-1): 20, 32, 36, 37, 65, 81, 102, 106, 114, 166, 178, 194, 232, 241, 248, 284, 312, 345, 348, 358, 397, 403, 434, 451, 465, 485, 497, 529, 570, 575, 608, 630, 632, 656, 659, 702, 730, 734, 746, 765, 771, 772, 784, 811, 848, 886, 914, 946, 969, 970, 992, 1000, 1001, 1020, 1029, 1037, 1054, 1058, 1061, 1067, 1099, 1111, 1122, 1161, 1176, 1182, 1203, 1231, 1242, 1243, 1259, 1268, 1299, 1310, 1317, 1322, 1338, 1346, 1364, 1376, 1384, 1408, 1418, 1459, 1467, 1480, 1486, 1488, 1496, 1505, 1527, 1531, 1563, 1618, 1632, 1650, 1654, 1743, 3035, 3036, 3042, 3057, 3060, 3089, 3090, 3099, 3116, 3121, 3140, 3150, 3167, 3179, 3191, 3205, 3329, 3657, 3690
Zero-point energy: 210.3 kcal/mol
Entropy at 298.15 K (vibrations below 60 cm^-1 counted as 60): 614.1 J/(mol K)
Rotational constants (GHz): 0.396, 0.148, 0.146

**O/N=C/C(=N/c1ccncn1)c1ccccc1F, C12H9FN4O**

27
C12H9FN4O
O 0.7764 2.4748 -4.0073
N 0.3275 1.8931 -2.8329
C 1.0860 0.9254 -2.4874
C 0.7629 0.1779 -1.2695
N 1.4905 -0.8453 -1.0240
C 1.2792 -1.5954 0.1393
C 1.8494 -1.1971 1.3481
C 1.6462 -2.0338 2.4282
N 0.9501 -3.1741 2.3412
C 0.4635 -3.4498 1.1357
N 0.5887 -2.7268 0.0203
C -0.3839 0.6157 -0.4280
C -1.5084 -0.1958 -0.2736
C -2.5727 0.2172 0.5172
C -2.5197 1.4442 1.1700
C -1.4039 2.2626 1.0367
C -0.3614 1.8324 0.2387
F 0.7294 2.6073 0.1286
H 0.1334 3.1715 -4.1599
H 1.9521 0.6219 -3.0660
H 2.4154 -0.2811 1.4258
H 2.0505 -1.7893 3.4017
H -0.1028 -4.3670 1.0423
H -1.5353 -1.1515 -0.7780
H -3.4392 -0.4183 0.6249
H -3.3446 1.7658 1.7890
H -1.3295 3.2152 1.5390

Frequencies (harmonic, cm-1): 28, 34, 53, 57, 81, 124, 152, 166, 197, 252, 272, 306, 349, 372, 414, 450, 458, 499, 513, 534, 543, 583, 622, 675, 685, 698, 738, 771, 782, 810, 841, 863, 880, 884, 956, 968, 980, 1001, 1003, 1019, 1024, 1051, 1091, 1110, 1142, 1174, 1187, 1218, 1254, 1262, 1290, 1296, 1320, 1328, 1351, 1418, 1447, 1490, 1498, 1531, 1594, 1620, 1630, 1661, 1669, 1689, 3159, 3181, 3189, 3192, 3200, 3212, 3216, 3220, 3833
Zero-point energy: 123.5 kcal/mol
Entropy at 298.15 K (vibrations below 60 cm^-1 counted as 60): 519.1 J/(mol K)
Rotational constants (GHz): 0.627, 0.327, 0.264

**O/N=C/C(=N\c1ccncn1)c1ccccc1F, C12H9FN4O**

27
C12H9FN4O
O 2.9664 0.9276 -1.9131
N 2.1181 0.0834 -1.2152
C 1.0436 0.6930 -0.8895
C 0.0293 -0.0510 -0.1282
N -0.9265 0.5103 0.5174
C -0.9946 1.9004 0.6318
C -2.1725 2.5568 0.2723
C -2.2009 3.9239 0.4633
N -1.1750 4.6039 0.9926
C -0.1149 3.8711 1.3161
N 0.0420 2.5539 1.1599
C 0.1142 -1.5293 -0.0651
C 0.0470 -2.1661 1.1747
C 0.1333 -3.5476 1.2722
C 0.2732 -4.3155 0.1207
C 0.3191 -3.7046 -1.1265
C 0.2396 -2.3262 -1.1961
F 0.2384 -1.7521 -2.4088
H 3.7222 0.3650 -2.0991
H 0.8857 1.7346 -1.1438
H -3.0104 2.0102 -0.1315
H -3.0742 4.5034 0.1945
H 0.7233 4.3977 1.7525
H -0.0654 -1.5540 2.0581
H 0.0924 -4.0231 2.2410
H 0.3402 -5.3915 0.1894
H 0.4066 -4.2741 -2.0394

Frequencies (harmonic, cm-1): 32, 41, 58, 59, 88, 142, 157, 174, 200, 241, 271, 287, 364, 380, 422, 455, 462, 466, 521, 537, 565, 585, 635, 657, 685, 699, 747, 771, 779, 808, 844, 871, 874, 893, 941, 966, 982, 999, 1002, 1020, 1021, 1051, 1086, 1107, 1136, 1172, 1185, 1220, 1254, 1274, 1289, 1297, 1322, 1327, 1358, 1418, 1443, 1491, 1494, 1532, 1590, 1621, 1630, 1656, 1663, 1673, 3166, 3182, 3191, 3193, 3202, 3213, 3220, 3224, 3831
Zero-point energy: 123.5 kcal/mol
Entropy at 298.15 K (vibrations below 60 cm^-1 counted as 60): 518.0 J/(mol K)
Rotational constants (GHz): 0.785, 0.247, 0.215

**O/N=C\C(=N/c1ccncn1)c1ccccc1F, C12H9FN4O**

27
C12H9FN4O
O 1.3491 -1.9380 -0.6944
N 1.4284 -1.9018 0.7068
C 0.8185 -0.8861 1.1766
C 0.1233 0.1348 0.3300
N -1.0067 -0.0788 -0.2279
C -1.6812 -1.2786 0.0167
C -2.1473 -2.0283 -1.0615
C -2.8388 -3.1838 -0.7552
N -3.0837 -3.5696 0.5038
C -2.6092 -2.7640 1.4478
N -1.9139 -1.6368 1.2790
C 0.7971 1.4239 0.0578
C 0.4109 2.1829 -1.0546
C 1.0255 3.3872 -1.3505
C 2.0468 3.8673 -0.5332
C 2.4468 3.1402 0.5782
C 1.8196 1.9368 0.8497
F 2.2159 1.2656 1.9444
H 1.8550 -2.7259 -0.9052
H 0.8348 -0.7868 2.2508
H -1.9629 -1.7139 -2.0766
H -3.2200 -3.8269 -1.5376
H -2.8039 -3.0517 2.4724
H -0.3792 1.7917 -1.6779
H 0.7149 3.9506 -2.2179
H 2.5317 4.8056 -0.7601
H 3.2286 3.4844 1.2382

Frequencies (harmonic, cm-1): 17, 33, 43, 52, 77, 128, 169, 185, 223, 232, 258, 308, 381, 398, 420, 447, 467, 507, 522, 556, 569, 582, 617, 671, 683, 717, 744, 775, 800, 824, 853, 865, 879, 891, 901, 948, 978, 979, 1004, 1005, 1017, 1044, 1074, 1085, 1127, 1171, 1185, 1223, 1237, 1264, 1295, 1308, 1324, 1333, 1340, 1377, 1419, 1491, 1496, 1526, 1594, 1622, 1628, 1658, 1674, 1695, 3181, 3190, 3195, 3207, 3218, 3222, 3223, 3226, 3842
Zero-point energy: 123.5 kcal/mol
Entropy at 298.15 K (vibrations below 60 cm^-1 counted as 60): 515.9 J/(mol K)
Rotational constants (GHz): 0.986, 0.246, 0.227

**O/N=C\C(=N\c1ccncn1)c1ccccc1F, C12H9FN4O**

27
C12H9FN4O
O -3.8183 -1.5895 0.4635
N -3.5667 -1.5487 -0.8662
C -2.4311 -1.0689 -1.2585
C -1.3307 -0.5545 -0.4431
N -1.4519 -0.5509 0.8414
C -0.4801 0.0336 1.6672
C -0.0284 -0.6652 2.7837
C 0.8976 -0.0171 3.5807
N 1.3280 1.2234 3.3256
C 0.8020 1.8000 2.2482
N -0.0788 1.2740 1.3958
C -0.0997 -0.1450 -1.1676
C 1.1318 -0.7318 -0.8720
C 2.2766 -0.3650 -1.5646
C 2.2040 0.6033 -2.5617
C 0.9884 1.1992 -2.8735
C -0.1387 0.8077 -2.1758
F -1.3110 1.3910 -2.4642
H -3.0342 -1.2194 0.9333
H -2.3030 -1.0702 -2.3310
H -0.3865 -1.6592 3.0035
H 1.3077 -0.4988 4.4586
H 1.1241 2.8101 2.0338
H 1.1821 -1.4832 -0.0955
H 3.2212 -0.8316 -1.3281
H 3.0939 0.8970 -3.0988
H 0.9017 1.9595 -3.6349

Frequencies (harmonic, cm-1): 36, 42, 57, 59, 94, 115, 170, 188, 206, 261, 288, 346, 379, 397, 424, 480, 496, 525, 560, 571, 584, 643, 684, 702, 712, 759, 773, 799, 826, 831, 844, 868, 876, 882, 964, 969, 981, 1001, 1004, 1013, 1021, 1052, 1087, 1096, 1129, 1173, 1186, 1217, 1245, 1278, 1294, 1318, 1323, 1331, 1380, 1418, 1490, 1495, 1528, 1536, 1596, 1611, 1624, 1632, 1658, 1667, 3183, 3186, 3193, 3199, 3208, 3213, 3220, 3221, 3293
Zero-point energy: 124.0 kcal/mol
Entropy at 298.15 K (vibrations below 60 cm^-1 counted as 60): 510.0 J/(mol K)
Rotational constants (GHz): 0.489, 0.415, 0.264

**CC(=O)Oc1cccc(CCS)c1, C10H12O2S**

25
C10H12O2S
C -4.1530 0.1844 0.6841
C -2.7405 -0.1650 0.3329
O -2.1583 -1.1643 0.6501
O -2.1825 0.8304 -0.4133
C -0.8488 0.6565 -0.7771
C -0.5494 0.5123 -2.1193
C 0.7838 0.3653 -2.4897
C 1.7819 0.3446 -1.5242
C 1.4697 0.4944 -0.1716
C 2.5360 0.3808 0.8799
C 2.7732 -1.0731 1.2950
S 1.4080 -1.8299 2.2172
C 0.1384 0.6698 0.1949
H -4.1557 1.0658 1.3226
H -4.7098 0.4284 -0.2173
H -4.6125 -0.6497 1.2014
H -1.3446 0.5171 -2.8501
H 1.0404 0.2606 -3.5342
H 2.8147 0.2147 -1.8200
H 3.4741 0.7839 0.4925
H 2.2608 0.9619 1.7597
H 3.6224 -1.1312 1.9750
H 3.0033 -1.6844 0.4238
H 0.4809 -1.7606 1.2528
H -0.1323 0.7875 1.2348

Frequencies (harmonic, cm-1): 35, 40, 56, 64, 89, 115, 151, 232, 275, 309, 327, 337, 381, 443, 470, 518, 539, 594, 618, 677, 689, 710, 744, 771, 814, 885, 904, 925, 944, 958, 990, 1011, 1021, 1034, 1044, 1071, 1100, 1164, 1177, 1180, 1240, 1252, 1275, 1308, 1334, 1342, 1363, 1410, 1472, 1480, 1480, 1487, 1489, 1527, 1641, 1660, 1816, 2690, 3041, 3060, 3068, 3097, 3117, 3143, 3176, 3184, 3197, 3199, 3214
Zero-point energy: 124.6 kcal/mol
Entropy at 298.15 K (vibrations below 60 cm^-1 counted as 60): 485.7 J/(mol K)
Rotational constants (GHz): 0.931, 0.516, 0.363